## Geometry and vibrations, calculated (gas phase, Å, at the energy minimum)

### S[C@H]1CNCCO1, C4H9NOS

16
S[C@H]1CNCCO1 C4H9NOS
C -0.767 -1.186 0.161
H 1.516 1.755 -0.614
O -0.222 -1.068 -1.135
H 1.734 -0.685 -0.600
H 0.962 -1.074 1.759
H -1.507 0.101 1.723
S 0.275 -2.136 1.319
H -0.072 1.893 1.152
H 1.216 -0.177 -2.222
H -1.669 -1.781 0.041
C 0.925 -0.228 -1.176
N 0.109 0.992 0.733
H -1.877 0.623 0.060
C -1.107 0.191 0.715
H -0.126 1.633 -1.286
C 0.610 1.149 -0.629

Vibrational wavenumbers, cm⁻¹: 152, 219, 315, 355, 380, 437, 463, 525, 621, 702, 813, 848, 881, 922, 932, 1019, 1056, 1104, 1121, 1134, 1177, 1238, 1263, 1291, 1325, 1353, 1362, 1408, 1426, 1483, 1492, 1503, 1506, 2688, 2965, 2967, 3036, 3092, 3110, 3114, 3123, 3549
Zero-point energy: 3.687 eV
Entropy at 298.15 K (vibrations below 60 cm^-1 counted as 60): 336.9 J/(mol K)
Rotational constants (GHz): 3.477, 1.883, 1.616

### O/N=C\c1cnc(C(F)F)nn1, C5H4F2N4O

16
O/N=C\c1cnc(C(F)F)nn1 C5H4F2N4O
H -1.061 1.599 -0.317
F -1.561 -2.935 -1.802
C 1.657 1.752 0.617
N 1.447 3.013 0.577
O 0.163 3.342 0.157
C -0.549 0.664 -0.166
N 0.734 -1.677 0.215
C 0.783 0.617 0.292
N 1.396 -0.557 0.472
H 2.651 1.478 0.943
H 0.177 4.302 0.181
H -0.566 -3.728 -0.265
C -0.516 -1.574 -0.216
F -2.341 -2.966 0.235
C -1.209 -2.882 -0.497
N -1.206 -0.451 -0.425

Vibrational wavenumbers, cm⁻¹: 31, 40, 82, 141, 191, 252, 292, 325, 368, 377, 463, 530, 554, 610, 631, 661, 768, 843, 860, 883, 922, 954, 985, 1073, 1103, 1121, 1143, 1213, 1312, 1335, 1365, 1383, 1391, 1412, 1480, 1556, 1598, 1695, 3134, 3204, 3253, 3835
Zero-point energy: 2.812 eV
Entropy at 298.15 K (vibrations below 60 cm^-1 counted as 60): 423.3 J/(mol K)
Rotational constants (GHz): 2.668, 0.455, 0.418